## Calculated geometry (isolated molecules, Å, at the energy minimum)

### FC(F)N1C=CC=CC1, C6H7F2N

Rotational constants (GHz): 3.526, 1.141, 1.011

16
FC(F)N1C=CC=CC1 C6H7F2N
F -1.726 -0.933 -2.128
C -0.658 -0.115 -1.979
F 0.350 -0.719 -2.685
N -0.344 0.041 -0.628
C 0.219 1.246 -0.223
C 0.609 1.430 1.051
C 0.374 0.361 2.008
C 0.054 -0.866 1.576
C 0.057 -1.163 0.102
H -0.869 0.843 -2.447
H 0.260 2.029 -0.967
H 1.004 2.384 1.359
H 0.421 0.578 3.065
H -0.158 -1.673 2.262
H -0.648 -1.954 -0.143
H 1.055 -1.489 -0.223

### Fc1ccc(N2C=CC=CC2)cc1, C11H10FN

Rotational constants (GHz): 2.747, 0.402, 0.360

23
Fc1ccc(N2C=CC=CC2)cc1 C11H10FN
F -1.224 -4.255 -1.984
C -0.875 -3.079 -1.431
C -1.739 -2.468 -0.547
C -1.373 -1.255 0.028
C -0.153 -0.653 -0.294
N 0.224 0.569 0.274
C 1.550 0.817 0.579
C 1.965 2.029 1.000
C 1.000 3.108 1.048
C -0.309 2.834 0.957
C -0.783 1.408 0.910
C 0.691 -1.291 -1.213
C 0.339 -2.509 -1.773
H -2.679 -2.939 -0.301
H -2.038 -0.793 0.741
H 2.228 -0.013 0.444
H 3.005 2.187 1.237
H 1.343 4.131 1.122
H -1.054 3.616 0.956
H -1.698 1.336 0.322
H -1.015 1.041 1.924
H 1.613 -0.815 -1.513
H 0.982 -3.003 -2.486

### N#Cc1ccc(N2C=CC=CC2)cc1, C12H10N2

Rotational constants (GHz): 2.732, 0.324, 0.295

24
N#Cc1ccc(N2C=CC=CC2)cc1 C12H10N2
N -4.186 0.700 4.045
C -3.364 0.569 3.238
C -2.349 0.407 2.243
C -1.031 0.771 2.515
C -0.046 0.617 1.552
C -0.357 0.087 0.292
N 0.621 -0.070 -0.680
C 0.297 0.005 -2.027
C 1.185 -0.317 -2.986
C 2.481 -0.834 -2.589
C 2.878 -0.723 -1.315
C 2.031 0.009 -0.311
C -1.684 -0.294 0.033
C -2.666 -0.128 0.991
H -0.781 1.188 3.479
H 0.959 0.936 1.779
H -0.704 0.337 -2.254
H 0.906 -0.231 -4.023
H 3.105 -1.331 -3.319
H 3.825 -1.119 -0.979
H 2.147 -0.448 0.671
H 2.352 1.059 -0.224
H -1.938 -0.755 -0.910
H -3.681 -0.433 0.781

### O=[N+]([O-])c1ccc(N2C=CC=CC2)cc1, C11H10N2O2

Rotational constants (GHz): 2.267, 0.269, 0.244

25
O=[N+]([O-])c1ccc(N2C=CC=CC2)cc1 C11H10N2O2
O 3.935 -1.358 -3.125
N 3.514 -0.248 -2.827
O 3.973 0.805 -3.250
C 2.387 -0.175 -1.903
C 1.815 -1.351 -1.437
C 0.743 -1.282 -0.569
C 0.243 -0.039 -0.142
N -0.825 0.021 0.741
C -1.040 -0.996 1.662
C -2.163 -1.053 2.401
C -3.203 -0.069 2.168
C -2.930 1.023 1.443
C -1.537 1.280 0.938
C 0.840 1.132 -0.633
C 1.906 1.064 -1.515
H 2.198 -2.301 -1.776
H 0.264 -2.195 -0.248
H -0.253 -1.729 1.748
H -2.288 -1.845 3.122
H -4.196 -0.237 2.559
H -3.685 1.766 1.229
H -1.583 1.793 -0.021
H -0.986 1.933 1.633
H 0.494 2.101 -0.308
H 2.378 1.959 -1.890

### Br[C@H]1C=C[C@H](Cc2ccccc2)C=C1, C13H13Br

Rotational constants (GHz): 1.586, 0.186, 0.179

27
Br[C@H]1C=C[C@H](Cc2ccccc2)C=C1 C13H13Br
Br -2.220 4.607 0.835
C -0.798 3.562 -0.098
C 0.335 3.374 0.841
C 0.743 2.168 1.240
C 0.136 0.881 0.779
C 1.229 -0.035 0.182
C 0.720 -1.413 -0.140
C 0.414 -1.781 -1.449
C -0.097 -3.043 -1.734
C -0.308 -3.957 -0.708
C -0.002 -3.602 0.602
C 0.507 -2.340 0.881
C -0.983 1.096 -0.189
C -1.398 2.298 -0.593
H -0.543 4.237 -0.911
H 0.821 4.269 1.207
H 1.578 2.094 1.926
H -0.264 0.354 1.655
H 2.045 -0.104 0.903
H 1.626 0.439 -0.717
H 0.577 -1.072 -2.251
H -0.329 -3.312 -2.755
H -0.704 -4.939 -0.927
H -0.159 -4.309 1.405
H 0.748 -2.072 1.902
H -1.462 0.210 -0.586
H -2.212 2.389 -1.300